**Electron affinities of radicals (calculated, isolated molecules, 298.15 K, machine-learned potential, ±1.9 kJ/mol)**

{"radical": "C1=C2CCCC2=N[N]1", "anion": "c1[n-]nc2c1CCC2", "electron_affinity_kj_per_mol": 260}
{"radical": "C1=C2CCSC2=N[N]1", "anion": "c1[n-]nc2c1CCS2", "electron_affinity_kj_per_mol": 255}
{"radical": "C1=CC2=C(CCN2)[N]1", "anion": "c1cc2c([n-]1)CCN2", "electron_affinity_kj_per_mol": 144}
{"radical": "c1cc2c([nH]1)CC[N]2", "anion": "c1cc2c([nH]1)CC[N-]2", "electron_affinity_kj_per_mol": 62}
{"radical": "C1=CC2=C(CCS2)[N]1", "anion": "c1cc2c([n-]1)CCS2", "electron_affinity_kj_per_mol": 192}